# Proton affinities (calculated, isolated molecules, 298.15 K, ±0.7 kcal/mol)

## CS(=O)(=O)c1cc(NCC#N)c2nnncc2n1

| ion formed | atom | proton affinity (kcal/mol) |
| --- | --- | --- |
| CS(=O)(=O)c1cc(NCC#N)c2nnncc2[nH+]1 | N | 212.8 |
| CS(=O)(=O)c1cc(NCC#N)c2n[nH+]ncc2n1 | N | 211.4 |
| CS(=O)(=O)c1cc(NCC#N)c2nn[nH+]cc2n1 | N | 209.5 |
| CS(=O)(=[OH+])c1cc(NCC#N)c2nnncc2n1 | O | 197.0 |
| CS(=O)(=O)c1cc(NCC#N)c2[nH+]nncc2n1 | N | 196.8 |
| CS(=O)(=O)c1cc([NH2+]CC#N)c2nnncc2n1 | N | 185.7 |

## CS(=O)(=O)c1cc2c(C=NC3CCNC3)cncc2[nH]1

| ion formed | atom | proton affinity (kcal/mol) |
| --- | --- | --- |
| CS(=O)(=O)c1cc2c(C=NC3CC[NH2+]C3)cncc2[nH]1 | N | 233.2 |
| CS(=O)(=O)c1cc2c(C=[NH+]C3CCNC3)cncc2[nH]1 | N | 233.1 |
| CS(=O)(=O)c1cc2c(C=NC3CCNC3)c[nH+]cc2[nH]1 | N | 228.0 |
| CS(=O)(=[OH+])c1cc2c(C=NC3CCNC3)cncc2[nH]1 | O | 196.0 |

## CS(=O)(=O)c1cc2ccccc2cc1Sc1cnncc1CN

| ion formed | atom | proton affinity (kcal/mol) |
| --- | --- | --- |
| CS(=O)(=O)c1cc2ccccc2cc1Sc1cn[nH+]cc1CN | N | 238.3 |
| CS(=O)(=O)c1cc2ccccc2cc1Sc1c[nH+]ncc1CN | N | 235.9 |
| CS(=O)(=O)c1cc2ccccc2cc1Sc1cnncc1C[NH3+] | N | 232.2 |
| CS(=O)(=O)c1cc2ccccc2cc1[SH+]c1cnncc1CN | S | 200.0 |

## CS(=O)(=O)c1cc2nccnc2cn1

| ion formed | atom | proton affinity (kcal/mol) |
| --- | --- | --- |
| CS(=O)(=O)c1cc2nccnc2c[nH+]1 | N | 214.5 |
| CS(=O)(=O)c1cc2[nH+]ccnc2cn1 | N | 203.8 |
| CS(=O)(=O)c1cc2ncc[nH+]c2cn1 | N | 201.3 |
| CS(=O)(=[OH+])c1cc2nccnc2cn1 | O | 200.9 |

## CS(=O)(=O)c1cc2nnccc2nn1

| ion formed | atom | proton affinity (kcal/mol) |
| --- | --- | --- |
| CS(=O)(=O)c1cc2n[nH+]ccc2nn1 | N | 206.7 |
| CS(=O)(=O)c1cc2nnccc2n[nH+]1 | N | 206.7 |
| CS(=O)(=O)c1cc2[nH+]nccc2nn1 | N | 205.7 |
| CS(=O)(=O)c1cc2nnccc2[nH+]n1 | N | 202.5 |
| CS(=O)(=[OH+])c1cc2nnccc2nn1 | O | 192.6 |